## Conformers of CC(=O)O/C=C/Oc1ccccc1, computed (isolated molecules, atoms numbered as in the SMILES, hydrogens last, machine-learned potential, ±0.004 eV)

| conformer | shape | relative energy (eV) |
| --- | --- | --- |
| 1 | C1-C2-O4-C5 178°; C2-O4-C5-C6 177°; C5-C6-O7-C8 -140°; C6-O7-C8-C9 20° | 0.000 |
| 2 | C1-C2-O4-C5 179°; C2-O4-C5-C6 179°; C5-C6-O7-C8 -1°; C6-O7-C8-C9 91° | 0.047 |
| 3 | C1-C2-O4-C5 180°; C2-O4-C5-C6 174°; C5-C6-O7-C8 0°; C6-O7-C8-C9 -94° | 0.047 |
| 4 | C1-C2-O4-C5 -180°; C2-O4-C5-C6 24°; C5-C6-O7-C8 140°; C6-O7-C8-C9 162° | 0.074 |